Computed geometry (gas phase, Å, at the energy minimum)

47
C16H28O3
C 1.595 0.082 -2.307
H -1.176 0.831 -2.714
C 0.603 1.607 -0.820
C -2.064 3.710 -2.250
H 2.080 -3.774 2.326
H 2.952 -4.013 0.811
C -0.599 -2.286 1.644
H -1.617 -0.466 -0.016
H -1.913 4.680 -2.713
H 1.210 -4.243 0.864
H -2.567 -2.359 2.540
H -0.290 0.461 1.760
C 0.445 0.185 -0.260
C -0.819 2.110 -1.049
C -0.933 -0.269 -0.837
C -1.488 0.894 -1.672
H 2.539 -0.042 -0.442
C 2.028 -3.632 1.245
C -1.718 -1.679 2.484
H -0.856 -1.184 -1.424
O -0.790 3.275 -1.809
C 0.705 -1.478 1.671
H 1.456 0.532 1.587
H 2.543 0.054 -2.840
H 1.020 -1.464 2.721
H 2.565 -2.437 -1.130
H -0.384 -3.278 2.042
H -2.573 0.958 -1.625
H -2.761 3.807 -1.417
H -0.942 -2.440 0.620
H 0.814 -2.484 -1.001
H 0.831 -0.409 -2.921
C 0.558 0.003 1.250
H 1.199 2.276 -0.198
H -0.769 4.247 0.421
C -0.956 3.344 1.001
O -1.489 2.312 0.186
H -0.030 3.033 1.490
C 1.654 -0.489 -0.912
H -2.079 -0.735 2.080
H -1.373 -1.491 3.502
C 1.709 -1.975 -0.632
H -2.482 3.023 -2.989
C 1.846 -2.163 0.885
O 1.256 1.456 -2.089
H -1.703 3.548 1.763
H 2.766 -1.640 1.174

Structure: CC[C@@H]1C[C@@]23CCC(OC)(OC)[C@@H]2OC[C@@H]3C[C@@H]1C

47
C16H28O3
C 1.047 -0.391 0.651
H 2.196 1.043 2.750
H -3.233 2.279 0.640
C 1.967 0.565 -0.103
O -3.631 0.270 0.281
C 0.233 -1.403 -1.551
C -0.143 -0.931 -0.138
C 3.363 0.791 -2.228
H -1.040 -1.255 -3.330
H 2.900 1.762 -2.414
H -0.681 -3.029 0.273
C -2.601 0.222 2.944
H 4.318 0.961 -1.734
C -1.254 0.104 -0.438
H -2.286 0.965 3.672
C -3.703 1.634 -0.104
H 0.645 -2.414 -1.521
H -0.466 -2.032 1.703
H 3.568 0.331 -3.195
H -3.230 1.785 -1.075
H 1.526 -0.909 -3.188
O -1.857 0.473 1.765
H 3.583 2.109 2.588
H 2.963 -1.015 -1.143
H -3.671 0.322 2.762
H -1.726 -2.233 -2.018
H -4.759 1.877 -0.177
H 3.742 0.124 1.024
O -1.737 -0.170 -1.749
C -2.350 -1.683 0.713
C -0.863 -2.037 0.687
H -2.393 -0.773 3.344
C 3.136 1.003 0.781
H -0.917 1.140 -0.391
H 3.780 1.675 0.214
H 1.399 1.466 -0.375
C 2.430 -0.092 -1.407
C 2.715 1.710 2.065
H 2.047 2.544 1.843
H -2.876 -2.068 -0.159
H 0.682 0.467 -2.502
H -2.873 -2.040 1.597
H 1.650 -1.249 0.976
C -2.350 -0.167 0.602
C 1.210 -0.457 -2.243
C -1.115 -1.355 -2.248
H 0.658 0.079 1.555

Structure: CC[C@@H]1C[C@@]23CCC(OC)(OC)[C@@H]2OC[C@H]3C[C@H]1C

47
C14H27N3O2S
C 0.954 -1.462 -2.827
H 1.328 -4.762 -5.236
N 1.040 -0.851 2.254
C -0.108 -1.295 -0.659
H -0.623 3.498 3.004
H 1.608 1.270 -2.166
H -0.461 0.034 -2.271
C -0.120 0.734 0.824
C 0.359 -3.857 -3.522
H -0.473 -4.563 -3.547
H -0.870 -2.121 -3.773
H -1.800 -0.052 -0.231
C -1.795 1.262 2.487
H -2.378 4.251 5.219
C 1.343 0.631 -1.320
H 1.204 2.268 0.105
C -1.756 4.498 4.358
H -2.357 5.116 3.677
H -3.014 2.167 3.976
O -0.969 1.720 1.422
S -1.036 -2.650 -1.441
H 1.844 -1.941 -2.415
C 0.408 -0.464 -1.824
H -0.245 2.013 -0.855
C -2.346 2.487 3.173
H 1.070 -4.238 -2.785
C 0.558 1.497 -0.322
H -0.915 5.090 4.713
H 0.307 -3.383 -5.635
H 1.235 -0.987 -3.768
C -0.148 -2.503 -3.048
O 2.039 -0.945 3.232
N 2.600 0.066 -0.831
H -2.611 0.648 2.099
H 2.037 -1.881 3.444
N -1.269 3.272 3.749
H -1.213 0.671 3.199
H -2.948 3.061 2.453
C 1.007 -3.778 -4.898
H -1.293 -1.061 1.131
H 3.259 0.806 -0.625
H 1.500 1.152 2.299
C -0.934 -0.456 0.299
C 0.901 0.352 1.865
H 2.465 -0.449 0.029
H 0.731 -1.739 -0.121
H 1.882 -3.128 -4.887

Structure: CC[C@@H]1C[C@@H]2[C@H](N)C[C@@](/C=N/O)(OCCNC)C[C@H]2S1

47
C14H27N3O2S
H 2.258 -1.528 -2.334
C -0.173 -3.123 -3.119
C -1.530 1.252 2.046
H -0.580 -0.465 -0.114
C -1.494 0.359 3.263
C 1.266 -1.387 -1.902
H -2.487 0.364 3.736
C -0.412 0.120 -1.021
N -1.042 -0.976 2.908
H 2.719 -0.245 1.467
H 1.105 -0.370 1.397
H -0.605 2.154 -1.676
H -1.026 -3.211 -3.796
N 1.951 -0.449 0.842
H 1.846 -3.910 -2.981
H -1.879 1.674 -0.585
O -0.197 1.387 1.594
C 0.999 -3.927 -3.666
H -0.162 -1.479 4.727
S -1.295 -0.686 -2.390
C -0.947 -1.848 4.068
C 1.944 0.513 -0.256
C -0.274 3.565 0.664
C -0.814 1.563 -0.783
C 1.059 0.031 -1.404
H 0.477 -1.239 -3.905
H 1.774 2.616 -0.725
C 0.015 2.116 0.380
H 1.207 0.719 -2.246
C 1.515 1.952 0.104
H -2.160 0.792 1.277
H 1.166 -2.078 -1.063
H 0.719 -4.968 -3.824
H 1.335 -3.524 -4.623
H 0.264 4.040 1.482
O -1.232 5.533 0.435
H -1.900 5.901 -0.147
H 2.064 2.293 0.986
H -1.961 2.226 2.295
H 2.970 0.569 -0.628
H -1.693 -1.377 2.242
N -1.133 4.209 -0.017
H -1.876 -1.906 4.650
H -0.673 -2.851 3.750
H -0.495 -3.522 -2.155
C 0.174 -1.653 -2.941
H -0.787 0.773 3.985

Structure: CC[C@@H]1C[C@@H]2[C@H](N)C[C@](/C=N/O)(OCCNC)C[C@H]2S1